**Enthalpies of isomers, computed (isolated molecules, 298.15 K)**

**C12H23NO (±1 kJ/mol)**

isomer: enthalpy above the lowest of these (kJ/mol)
- CN(C)[C@@H]1C[C@H](C(C)(C)C)CCC1=O: 5
- CN(C)[C@@H]1C[C@@H](C(C)(C)C)CCC1=O: 0

**C6H9BrN6O5S (±1.2 kJ/mol)**

- O=S(=O)(N[C@@H]1COCN[C@@H]1Br)/C(=N\O)c1nnno1: 31
- O=S(=O)(N[C@@H]1COCN[C@H]1Br)/C(=N/O)c1nnno1: 31
- O=S(=O)(N[C@@H]1COCN[C@@H]1Br)/C(=N/O)c1nnno1: 20
- O=S(=O)(N[C@@H]1COCN[C@H]1Br)/C(=N\O)c1nnno1: 0

**C5H7N3O (±1.7 kJ/mol)**

- CC(=O)C/C=C\N=[N+]=[N-]: 228
- CC/C=C/C(=O)N=[N+]=[N-]: 184
- CC(=O)N/C=C\C=[N+]=[N-]: 164
- [N-]=[N+]=C/C=C\CC(N)=O: 155
- N#CC[C@@](O)(C#N)CN: 67
- N#CCCC(=O)/N=C\N: 0

**C10H16 (±1.9 kJ/mol)**

- C#C[C@@H]1CC[C@H](C(C)C)C1: 39
- C=CC[C@@H]1CC[C@H](C=C)C1: 0

**C11H9F3O3S (±3 kJ/mol)**

- CS(=O)(=O)CC(=C=O)c1ccc(C(F)(F)F)cc1: 172
- CS(=O)(=O)C(=C=O)Cc1ccc(C(F)(F)F)cc1: 171
- O=C(O)COC(=S)Cc1ccc(C(F)(F)F)cc1: 59
- O=C(CS)OC(=O)Cc1ccc(C(F)(F)F)cc1: 29
- O=C(O)CSC(=O)Cc1ccc(C(F)(F)F)cc1: 0

**C12H16N2 (±3 kJ/mol)**

- Nc1ccc(N2C[C@@H]2C2CCC2)cc1: 165
- CN(C)[C@@H]1C=C(c2ccc(N)cc2)C1: 144
- CN(C)C1=CCC[C@@H]1c1ccncc1: 73
- NCC1=CCC[C@@H]1c1ccc(N)cc1: 19
- Nc1ccc([C@@H]2C=CCC[C@H]2N)cc1: 0

**C9H11N3O (±2 kJ/mol)**

- c1nnc2c(n1)[C@@H]1OCCCC[C@H]21: 294
- c1cn(CCCc2ccoc2)nn1: 195
- CCCOc1ccnc2nc[nH]c12: 36
- NCc1nc2ccc(CO)cc2[nH]1: 0

**C12H22SSi (±1 kJ/mol)**

- C=C[C@@H](S/C=C\[Si](C)(C)C)C1CCC1: 4
- C=C[C@@H](S/C=C/[Si](C)(C)C)C1CCC1: 0